Enthalpies of isomers of C10H11BrO, computed (gas phase, 298.15 K, ±0.2 kcal/mol)

isomer	relative enthalpy (kcal/mol)
OCCc1cccc(/C=C/Br)c1	0.0
OCCc1cccc(/C=C\Br)c1	0.6